Calculated conformers of C[S@@](=O)[C@H]1C(=O)NC(=O)[C@@H]1C#N (gas phase, atoms numbered as in the SMILES, hydrogens last, machine-learned potential, ±0.004 eV):

conformer: shape | energy above the lowest (eV)
- 1: C1-S2-C4-C5 171° | 0.000
- 2: C1-S2-C4-C5 82° | 0.059
- 3: C1-S2-C4-C5 -42° | 0.247

18
C[S@@](=O)[C@H]1C(=O)NC(=O)[C@@H]1C#N conformer 1, 0.000 eV
C 1.797 -0.246 1.840
S 1.566 -1.039 0.245
O 0.686 -2.207 0.478
C 0.451 0.244 -0.447
C 0.248 -0.040 -1.930
O 1.108 -0.167 -2.758
N -1.113 -0.109 -2.152
C -1.903 0.070 -1.033
O -3.098 0.116 -1.006
C -0.948 0.158 0.166
C -1.273 1.255 1.065
N -1.466 2.138 1.785
H 2.339 0.689 1.705
H 0.834 -0.077 2.319
H 2.389 -0.938 2.432
H 0.929 1.216 -0.335
H -1.504 -0.264 -3.068
H -1.042 -0.801 0.694

18
C[S@@](=O)[C@H]1C(=O)NC(=O)[C@@H]1C#N conformer 2, 0.059 eV
C -1.616 -1.820 1.269
S 0.110 -1.445 0.979
O 0.681 -2.529 0.156
C -0.207 -0.055 -0.194
C -0.505 1.197 0.609
O -1.476 1.405 1.289
N 0.578 2.042 0.469
C 1.568 1.596 -0.389
O 2.595 2.158 -0.634
C 1.089 0.249 -0.957
C 0.872 0.362 -2.396
N 0.655 0.464 -3.526
H -2.053 -2.155 0.330
H -1.643 -2.619 2.005
H -2.109 -0.925 1.646
H -1.039 -0.335 -0.835
H 0.646 2.920 0.960
H 1.853 -0.511 -0.781

18
C[S@@](=O)[C@H]1C(=O)NC(=O)[C@@H]1C#N conformer 3, 0.247 eV
C 1.093 0.158 -1.911
S 1.128 -1.361 -0.945
O 2.537 -1.635 -0.641
C 0.318 -0.704 0.584
C 0.806 0.677 0.973
O 1.907 0.997 1.320
N -0.267 1.549 0.808
C -1.457 0.960 0.445
O -2.496 1.515 0.227
C -1.191 -0.554 0.352
C -1.995 -1.275 1.334
N -2.600 -1.851 2.132
H 0.074 0.526 -2.024
H 1.741 0.892 -1.435
H 1.491 -0.112 -2.886
H 0.584 -1.435 1.344
H -0.182 2.541 0.969
H -1.494 -0.887 -0.645